Geometry (computed, isolated molecules, Å, at the energy minimum):

18
C5H9NO3
H -2.5430 -0.5450 -0.6637
C -1.6666 -0.8862 -0.1085
O 0.1799 -1.6164 -1.4679
H 2.8685 0.8179 -0.9095
H -2.5147 -0.1940 1.7287
H 0.9167 2.2712 -1.5465
O 1.8104 -0.3392 0.4553
H 2.1709 1.6412 0.4743
N -0.2348 0.6291 -1.3807
C -0.4691 -0.7004 -1.0023
H 0.2855 -0.4835 1.6369
O -0.5749 -0.5831 2.0635
H -1.7662 -1.9486 0.1002
H 1.7317 -1.0659 -0.1744
C -1.5723 -0.0963 1.1942
C 0.8188 1.2767 -1.1124
C 1.9869 0.8567 -0.2605
H -1.4279 0.9659 0.9731
SMILES: O=C(CCO)/N=C\CO